Calculated acidities (gas phase, 298.15 K, ±0.02 eV)

**N#CCCC(=O)OP(=O)(O)O**

| ion formed | atom | deprotonation enthalpy (eV) |
| --- | --- | --- |
| N#CCCC(=O)OP(=O)([O-])O | O | 13.628 |
| N#C[CH-]CC(=O)OP(=O)(O)O | C | 14.854 |

**C=CCCCCCC(=O)O**

| ion formed | atom | deprotonation enthalpy (eV) |
| --- | --- | --- |
| C=CCCCCCC(=O)[O-] | O | 14.941 |
| C=CCCCC[CH-]C(=O)O | C | 15.951 |